**Tautomeric equilibria (computed, gas phase, 298.15 K, machine-learned potential, ±2 kJ/mol)**

tautomer A              tautomer B              ΔH (A to B) (kJ/mol)  ΔG (A to B) (kJ/mol)  B at equilibrium (%)
C=CCC(=NO)c1ccc(Cl)cc1  C=CCC(N=O)c1ccc(Cl)cc1  78                    75                    <1
CC(C)COc1cccc(O)c1      CC(C)COC1=CC=CC(=O)C1   59                    57                    <1
COCCC=N                 COCC=CN                 3                     5                     10